Geometry of C#C/C(=N\OCO)c1c(CCO)ncnc1C(F)(F)S, C11H11F2N3O3S, computed (isolated molecules, Å, at the energy minimum)

31
C#C/C(=N\OCO)c1c(CCO)ncnc1C(F)(F)S
C -0.9499 3.4918 -0.2905
C -0.0705 0.7506 -3.1754
H -1.0015 -0.0036 1.9139
C -0.4277 2.4079 -0.2073
C -1.8827 -2.1055 -1.8617
H 1.7109 -0.1122 3.0476
O 1.7319 1.8387 1.2084
C 2.6498 1.3233 2.1844
C -0.5778 -0.0409 -0.7814
N -1.3294 -1.2394 -2.7047
N 1.1583 0.7757 0.5594
C -0.6715 -0.2193 -2.1635
H 1.2465 -1.1253 1.2664
C -0.2693 -2.0198 2.1299
H 3.2973 0.6040 1.6806
C -1.2237 -0.9933 1.5194
C -1.2043 -1.0157 0.0148
H -2.2350 -1.2691 1.8178
H -1.3938 4.4542 -0.3616
O 2.0115 0.7818 3.2764
H -2.4159 -2.9365 -2.3030
H 3.2017 2.2005 2.5040
N -1.8438 -2.0535 -0.5370
H -0.5103 -2.1485 3.1829
O 1.0961 -1.6289 2.0783
C 0.1213 1.0965 -0.1292
H -0.3320 -0.9115 -4.7418
H -0.4084 -2.9794 1.6271
F 0.9057 1.4949 -2.6088
S 0.6709 -0.0344 -4.6147
F -1.0544 1.6165 -3.5307

Rotational constants (GHz): 0.448, 0.244, 0.194